**Calculated bonds broken and formed (gas phase, 298.15 K, bond dissociation enthalpies in kcal/mol, from a machine-learned potential, ±0.4 kcal/mol)**

C=CC(O)OC + F (hydrogen fluoride) -> C=CF + COCO: ΔH 14.6 kcal/mol
  broken: C-C in C=CC(O)OC 98.6, F-H in F (hydrogen fluoride) 136.3
  formed: C-F in C=CF 124.1, C-H in COCO 96.2